Calculated conformers (gas phase, atoms numbered as in the SMILES, hydrogens last, from a machine-learned potential, ±0.004 eV):

CC(C)c1cccc(S)c1

| conformer | shape | energy above the lowest (eV) |
| --- | --- | --- |
| 1 | C1-C2-C4-C5 115°; C7-C8-S9-H21 -2° | 0.000 |
| 2 | C1-C2-C4-C5 62°; C7-C8-S9-H21 -2° | 0.000 |
| 3 | C1-C2-C4-C5 63°; C7-C8-S9-H21 -179° | 0.001 |
| 4 | C1-C2-C4-C5 115°; C7-C8-S9-H21 178° | 0.002 |

CC(C)c1cccc([SiH3])c1

| conformer | shape | energy above the lowest (eV) |
| --- | --- | --- |
| 1 | C1-C2-C4-C5 62° | 0.000 |
| 2 | C1-C2-C4-C5 -118° | 0.002 |

CCc1cccc(-c2ccc(Cl)cc2)c1

| conformer | shape | energy above the lowest (eV) |
| --- | --- | --- |
| 1 | C1-C2-C3-C4 -95°; C6-C7-C8-C9 38° | 0.000 |
| 2 | C1-C2-C3-C4 88°; C6-C7-C8-C9 -142° | 0.000 |
| 3 | C1-C2-C3-C4 95°; C6-C7-C8-C9 -141° | 0.001 |
| 4 | C1-C2-C3-C4 79°; C6-C7-C8-C9 38° | 0.002 |
| 5 | C1-C2-C3-C4 1°; C6-C7-C8-C9 39° | 0.037 |

CCc1cccc(-c2ccc(F)cc2)c1

| conformer | shape | energy above the lowest (eV) |
| --- | --- | --- |
| 1 | C1-C2-C3-C4 86°; C6-C7-C8-C9 -40° | 0.000 |
| 2 | C1-C2-C3-C4 94°; C6-C7-C8-C9 -141° | 0.001 |
| 3 | C1-C2-C3-C4 -98°; C6-C7-C8-C9 39° | 0.002 |
| 4 | C1-C2-C3-C4 76°; C6-C7-C8-C9 -142° | 0.004 |
| 5 | C1-C2-C3-C4 -5°; C6-C7-C8-C9 140° | 0.037 |

CCc1cccc(C=O)c1

| conformer | shape | energy above the lowest (eV) |
| --- | --- | --- |
| 1 | C1-C2-C3-C4 -91°; C6-C7-C8-O9 0° | 0.000 |
| 2 | C1-C2-C3-C4 0°; C6-C7-C8-O9 -180° | 0.033 |

CCc1cccc(CC(C)=O)c1

| conformer | shape | energy above the lowest (eV) |
| --- | --- | --- |
| 1 | C1-C2-C3-C4 -86°; C6-C7-C8-C9 -113°; C7-C8-C9-C10 74° | 0.000 |
| 2 | C1-C2-C3-C4 88°; C6-C7-C8-C9 -110°; C7-C8-C9-C10 61° | 0.004 |
| 3 | C1-C2-C3-C4 92°; C6-C7-C8-C9 110°; C7-C8-C9-C10 -57° | 0.007 |
| 4 | C1-C2-C3-C4 -88°; C6-C7-C8-C9 68°; C7-C8-C9-C10 62° | 0.008 |
| 5 | C1-C2-C3-C4 87°; C6-C7-C8-C9 70°; C7-C8-C9-C10 61° | 0.009 |